## Calculated tautomers (isolated molecules, 298.15 K, ±1.2 kJ/mol)

{"tautomer_a": "CC=CC(C)=O", "tautomer_b": "C=C(O)C=CC", "delta_h_a_to_b_kj_per_mol": 44.3, "delta_g_a_to_b_kj_per_mol": 46.6}
{"tautomer_a": "CC=CC(C)=O", "tautomer_b": "C=CCC(C)=O", "delta_h_a_to_b_kj_per_mol": 19.6, "delta_g_a_to_b_kj_per_mol": 18.4}
{"tautomer_a": "CC=CC(C)=O", "tautomer_b": "C=CCC(=C)O", "delta_h_a_to_b_kj_per_mol": 66.4, "delta_g_a_to_b_kj_per_mol": 68.1}
{"tautomer_a": "CC=CC(C)=O", "tautomer_b": "C=CC=C(C)O", "delta_h_a_to_b_kj_per_mol": 42.2, "delta_g_a_to_b_kj_per_mol": 43.7}